**Calculated geometry (gas phase, Å, at the energy minimum)**

14
C5H6N2O
C -0.13 0.75 -0.14
C -0.86 -1.50 0.85
H 1.22 0.11 1.42
C 0.69 0.22 -1.33
O 1.64 0.61 -1.96
H -0.73 1.62 -0.42
H 1.35 1.81 0.98
C 0.65 0.99 1.13
N -0.08 -0.91 -1.41
C -0.94 -0.57 -0.29
H -0.02 -1.73 -1.99
H -1.99 -0.44 -0.55
H -0.02 1.25 1.96
N -0.79 -2.22 1.75

Structure: C[C@H]1C(=O)N[C@H]1C#N

14
C5H6N2O
H -0.19 2.57 -0.37
H -1.56 -1.99 0.49
N -0.17 1.56 -0.37
N 3.12 0.61 -1.08
H 0.97 0.67 1.22
C -0.71 -1.41 0.85
H 0.18 -1.10 -1.12
H -1.04 -0.81 1.69
H 0.06 -2.10 1.19
O -2.23 0.70 -1.13
C 2.09 0.62 -0.55
C 0.80 0.61 0.14
C -1.12 0.62 -0.70
C -0.19 -0.53 -0.26

Structure: C[C@H]1C(=O)N[C@@H]1C#N

22
C8H12OS
H -2.04 0.84 -1.52
C -1.29 0.47 -0.81
H 0.93 -2.20 -0.88
H 0.10 -1.55 0.53
C -0.61 -0.77 -1.35
C 0.50 -1.29 -0.45
H 4.32 -1.69 1.90
H -1.37 -1.55 -1.46
H -2.27 2.04 1.10
H -0.22 -0.54 -2.34
H 0.65 0.79 1.35
H -3.22 0.71 1.81
H 2.05 -0.01 -1.23
H -3.59 1.29 0.17
C 3.56 -1.28 1.29
C -2.79 1.10 0.89
O -1.90 0.12 0.41
C 1.63 -0.27 -0.25
C 2.70 -0.83 0.58
C 1.10 1.02 0.39
H 1.90 1.73 0.54
S -0.11 1.85 -0.66

Structure: C#C[C@H]1CC[C@@H](OC)SC1

24
C7H7N5O4S
C -0.05 -0.88 -0.99
H 2.64 -1.79 0.44
N -2.82 -0.48 1.76
C 0.55 0.35 -0.64
S -2.58 -1.55 -0.75
O -2.90 0.76 2.28
N 1.85 -1.33 0.02
C 0.78 -1.91 -0.56
C 1.75 0.03 -0.02
C 2.66 2.34 0.50
C -2.72 -0.28 0.49
O -2.25 -2.74 -0.05
H 0.65 -2.97 -0.63
O -3.72 -1.44 -1.59
C 2.81 0.85 0.56
H -1.57 -0.39 -2.33
H 2.64 2.67 -0.54
N -1.31 -1.07 -1.62
H 3.50 2.80 1.01
O 3.78 0.30 1.07
H 1.73 2.65 0.97
N -2.73 1.06 0.17
N -2.84 1.69 1.24
H 0.16 1.33 -0.82

Structure: CC(=O)c1cc(NS(=O)(=O)c2nnon2)c[nH]1